Effects of one substituent, computed (isolated molecules, 298.15 K, ±0.6 kcal/mol)

Deprotonation enthalpy

substituent: molecule; product; deprotonation enthalpy (kcal/mol)
- mercapto: Nc1ccc(CC(S)C(=O)O)cc1; Nc1ccc(C[C-](S)C(=O)O)cc1; 353.3
- H: Nc1ccc(CCC(=O)O)cc1; Nc1ccc(C[CH-]C(=O)O)cc1; 365.6
- carboxymethyl: Nc1ccc(CC(CC(=O)O)C(=O)O)cc1; Nc1ccc(C[C-](CC(=O)O)C(=O)O)cc1; 346.3
- cyanomethyl: N#CCC(Cc1ccc(N)cc1)C(=O)O; N#CC[C-](Cc1ccc(N)cc1)C(=O)O; 352.7
- trimethylsilyl: C[Si](C)(C)C(Cc1ccc(N)cc1)C(=O)O; C[Si](C)(C)[C-](Cc1ccc(N)cc1)C(=O)O; 355.2
- trifluoromethyl: Nc1ccc(CC(C(=O)O)C(F)(F)F)cc1; Nc1ccc(C[C-](C(=O)O)C(F)(F)F)cc1; 348.7

Exchange of chlorine for hydroxyl with O

substituent: molecule; product; reaction enthalpy (kcal/mol)
- H: CCC(F)Cl; CCC(O)F + Cl; -2.8
- carbamoyl: NC(=O)CCC(F)Cl; NC(=O)CCC(O)F + Cl; -5.3
- formyl: O=CCCC(F)Cl; O=CCCC(O)F + Cl; -4.2
- allyl: C=CCCCC(F)Cl; C=CCCCC(O)F + Cl; -2.9
- carboxy: O=C(O)CCC(F)Cl; O=C(O)CCC(O)F + Cl; -4.2
- ethyl: CCCCC(F)Cl; CCCCC(O)F + Cl; -2.7
- carboxymethyl: O=C(O)CCCC(F)Cl; O=C(O)CCCC(O)F + Cl; -4.7
- dimethylphosphino: CP(C)CCC(F)Cl; CP(C)CCC(O)F + Cl; -3.7

Loss of hydrogen from the alcohol

- methyl: CCC(O)CNC(C)=O; CCC(=O)CNC(C)=O + [H][H]; 14.4
- tert-butyl: CC(=O)NCC(O)CC(C)(C)C; CC(=O)NCC(=O)CC(C)(C)C + [H][H]; 13.3
- aminomethyl: CC(=O)NCC(O)CCN; CC(=O)NCC(=O)CCN + [H][H]; 16.3
- chloro: CC(=O)NCC(O)CCl; CC(=O)NCC(=O)CCl + [H][H]; 20.8
- fluoro: CC(=O)NCC(O)CF; CC(=O)NCC(=O)CF + [H][H]; 19.4
- carboxy: CC(=O)NCC(O)CC(=O)O; CC(=O)NCC(=O)CC(=O)O + [H][H]; 21.0
- cyclopropyl: CC(=O)NCC(O)CC1CC1; CC(=O)NCC(=O)CC1CC1 + [H][H]; 14.9
- methoxycarbonyl: COC(=O)CC(O)CNC(C)=O; COC(=O)CC(=O)CNC(C)=O + [H][H]; 19.4
- bromo: CC(=O)NCC(O)CBr; CC(=O)NCC(=O)CBr + [H][H]; 20.9
- cyano: CC(=O)NCC(O)CC#N; CC(=O)NCC(=O)CC#N + [H][H]; 20.9
- vinyl: C=CCC(O)CNC(C)=O; C=CCC(=O)CNC(C)=O + [H][H]; 16.3
- acetamido: CC(=O)NCC(O)CNC(C)=O; CC(=O)NCC(=O)CNC(C)=O + [H][H]; 19.3
- methylsulfonyl: CC(=O)NCC(O)CS(C)(=O)=O; CC(=O)NCC(=O)CS(C)(=O)=O + [H][H]; 19.4
- carbamoyl: CC(=O)NCC(O)CC(N)=O; CC(=O)NCC(=O)CC(N)=O + [H][H]; 20.6
- H: CC(=O)NCC(C)O; CC(=O)CNC(C)=O + [H][H]; 14.5
- phenyl: CC(=O)NCC(O)Cc1ccccc1; CC(=O)NCC(=O)Cc1ccccc1 + [H][H]; 17.2
- ethyl: CCCC(O)CNC(C)=O; CCCC(=O)CNC(C)=O + [H][H]; 14.2
- formyl: CC(=O)NCC(O)CC=O; CC(=O)NCC(=O)CC=O + [H][H]; 19.2
- acetyl: CC(=O)CC(O)CNC(C)=O; CC(=O)CC(=O)CNC(C)=O + [H][H]; 18.6
- methylthio: CSCC(O)CNC(C)=O; CSCC(=O)CNC(C)=O + [H][H]; 16.1